Heats of reaction, computed (isolated molecules, 298.15 K, from a machine-learned potential, ±0.8 kcal/mol)

| reaction | type | ΔH (kcal/mol) | ΔG (kcal/mol) | log10 K |
| --- | --- | --- | --- | --- |
| Cc1cccc2cc(C(C)(C)C)[nH]c12 + ClCl ⇌ Cc1cc(Cl)cc2cc(C(C)(C)C)[nH]c12 + Cl | chlorination of the aromatic ring | -31.0 | -30.7 | 22.5 |
| Cc1cccc2cc(C(C)C)[nH]c12 + ClCl ⇌ Cc1cccc2cc(C(C)(C)Cl)[nH]c12 + Cl | chlorination of a saturated carbon | -32.9 | -31.7 | 23.2 |